**Calculated reaction thermochemistry (gas phase, 298.15 K, ±2 to 5 kJ/mol)**

{"reaction": "COCOCF + chlorine, ClCl → COCOC(F)Cl + hydrogen chloride, Cl", "type": "chlorination of a saturated carbon", "reaction_enthalpy_kj_per_mol": -126}
{"reaction": "COCOCF + chlorine, ClCl → FCOCOCCl + hydrogen chloride, Cl", "type": "chlorination of a saturated carbon", "reaction_enthalpy_kj_per_mol": -130}
{"reaction": "FCC=CCC(F)(F)F + hydrogen bromide, Br → FCC(Br)CCC(F)(F)F", "type": "addition of hydrogen bromide to the C=C bond", "reaction_enthalpy_kj_per_mol": -71}
{"reaction": "FCC=CCC(F)(F)F + 1,3-butadiene, C=CC=C → FCC1CC=CCC1CC(F)(F)F", "type": "Diels-Alder reaction with 1,3-butadiene", "reaction_enthalpy_kj_per_mol": -165}
{"reaction": "FCC=CCC(F)(F)F + water, O → OC(CF)CCC(F)(F)F", "type": "addition of water to the C=C bond", "reaction_enthalpy_kj_per_mol": -55}
{"reaction": "FCC=CCC(F)(F)F + chlorine, ClCl → FCC=CC(Cl)C(F)(F)F + hydrogen chloride, Cl", "type": "chlorination of a saturated carbon", "reaction_enthalpy_kj_per_mol": -102}
{"reaction": "FCC=CCC(F)(F)F + water, O → OC(CCF)CC(F)(F)F", "type": "addition of water to the C=C bond", "reaction_enthalpy_kj_per_mol": -51}
{"reaction": "FCC=CCC(F)(F)F + hydrogen chloride, Cl → FCCC(Cl)CC(F)(F)F", "type": "addition of hydrogen chloride to the C=C bond", "reaction_enthalpy_kj_per_mol": -60}
{"reaction": "FCC=CCC(F)(F)F + methane, C → CCC=CCF + fluoroform, FC(F)F", "type": "exchange of groups with methane", "reaction_enthalpy_kj_per_mol": 37}
{"reaction": "FCC=CCC(F)(F)F + chlorine, ClCl → FC(Cl)C=CCC(F)(F)F + hydrogen chloride, Cl", "type": "chlorination of a saturated carbon", "reaction_enthalpy_kj_per_mol": -127}
{"reaction": "C=Cc1ccc(SC)cc1 + water, O → CSc1ccc(C(C)O)cc1", "type": "addition of water to the C=C bond", "reaction_enthalpy_kj_per_mol": -40}
{"reaction": "C=Cc1ccc(SC)cc1 + nitric acid, O[N+](=O)[O-] → C=Cc1ccc(SC)c([N+](=O)[O-])c1 + water, O", "type": "nitration of the aromatic ring with nitric acid", "reaction_enthalpy_kj_per_mol": -105}
{"reaction": "C=Cc1ccc(SC)cc1 + water, O → CSc1ccc(CCO)cc1", "type": "addition of water to the C=C bond", "reaction_enthalpy_kj_per_mol": -31}
{"reaction": "C=Cc1ccc(SC)cc1 + chlorine, ClCl → C=Cc1ccc(SC)c(Cl)c1 + hydrogen chloride, Cl", "type": "chlorination of the aromatic ring", "reaction_enthalpy_kj_per_mol": -116}
{"reaction": "C=Cc1ccc(SC)cc1 + methane, C → ethylene, C=C + CSc1ccc(C)cc1", "type": "exchange of groups with methane", "reaction_enthalpy_kj_per_mol": 33}
{"reaction": "C=Cc1ccc(SC)cc1 + bromine, BrBr → CSc1ccc(C(Br)CBr)cc1", "type": "addition of bromine to the C=C bond", "reaction_enthalpy_kj_per_mol": -111}
{"reaction": "C=Cc1ccc(SC)cc1 + 1,3-butadiene, C=CC=C → CSc1ccc(C2CC=CCC2)cc1", "type": "Diels-Alder reaction with 1,3-butadiene", "reaction_enthalpy_kj_per_mol": -156}
{"reaction": "C=Cc1ccc(SC)cc1 + hydrogen chloride, Cl → CSc1ccc(C(C)Cl)cc1", "type": "addition of hydrogen chloride to the C=C bond", "reaction_enthalpy_kj_per_mol": -58}
{"reaction": "C#CCC(=O)C=CC(O)c1ccc(C)cc1 + methane, C → C#CCC=O + CC=CC(O)c1ccc(C)cc1", "type": "exchange of groups with methane", "reaction_enthalpy_kj_per_mol": 45}
{"reaction": "C#CCC(=O)C=CC(O)c1ccc(C)cc1 + chlorine, ClCl → C#CCC(=O)C=CC(O)(Cl)c1ccc(C)cc1 + hydrogen chloride, Cl", "type": "chlorination of a saturated carbon", "reaction_enthalpy_kj_per_mol": -131}
{"reaction": "C#CCC(=O)C=CC(O)c1ccc(C)cc1 + hydrogen, [H][H] → C#CCC(O)C=CC(O)c1ccc(C)cc1", "type": "hydrogenation of the C=O bond", "reaction_enthalpy_kj_per_mol": -59}
{"reaction": "C#CCC(=O)C=CC(O)c1ccc(C)cc1 + hydrogen cyanide, C#N → C#CCC(O)(C#N)C=CC(O)c1ccc(C)cc1", "type": "addition of hydrogen cyanide to the carbonyl group", "reaction_enthalpy_kj_per_mol": -40}
{"reaction": "C#CCC(=O)C=CC(O)c1ccc(C)cc1 + nitric acid, O[N+](=O)[O-] → C#CCC(=O)C=CC(O)c1ccc(C)cc1[N+](=O)[O-] + water, O", "type": "nitration of the aromatic ring with nitric acid", "reaction_enthalpy_kj_per_mol": -122}
{"reaction": "C#CCC(=O)C=CC(O)c1ccc(C)cc1 + water, O → C#CCC(=O)CC(O)C(O)c1ccc(C)cc1", "type": "addition of water to the C=C bond", "reaction_enthalpy_kj_per_mol": -53}
{"reaction": "C#CCC(=O)C=CC(O)c1ccc(C)cc1 + hydrogen bromide, Br → C#CCC(=O)CC(Br)C(O)c1ccc(C)cc1", "type": "addition of hydrogen bromide to the C=C bond", "reaction_enthalpy_kj_per_mol": -76}
{"reaction": "C#CCC(=O)C=CC(O)c1ccc(C)cc1 + hydrogen, [H][H] → C#CCC(=O)CCC(O)c1ccc(C)cc1", "type": "hydrogenation of the C=C bond", "reaction_enthalpy_kj_per_mol": -125}
{"reaction": "CN(C)c1nc(CS)nn1C#CNO + chlorine, ClCl → CN(CCl)c1nc(CS)nn1C#CNO + hydrogen chloride, Cl", "type": "chlorination of a saturated carbon", "reaction_enthalpy_kj_per_mol": -130}
{"reaction": "CN(C)c1nc(CS)nn1C#CNO + hydrogen, [H][H] → CN(C)c1nc(CS)nn1C=CNO", "type": "hydrogenation of the C#C bond to C=C", "reaction_enthalpy_kj_per_mol": -234}
{"reaction": "CN(C)c1nc(CS)nn1C#CNO + chlorine, ClCl → CN(C)c1nc(C(S)Cl)nn1C#CNO + hydrogen chloride, Cl", "type": "chlorination of a saturated carbon", "reaction_enthalpy_kj_per_mol": -110}
{"reaction": "CN(C)c1nc(CS)nn1C#CNO + methane, C → methanethiol, CS + Cc1nc(N(C)C)n(C#CNO)n1", "type": "exchange of groups with methane", "reaction_enthalpy_kj_per_mol": 9}
{"reaction": "CNC(=O)c1cccc(C(C)(C)C)c1 + chlorine, ClCl → CNC(=O)c1cccc(C(C)(C)CCl)c1 + hydrogen chloride, Cl", "type": "chlorination of a saturated carbon", "reaction_enthalpy_kj_per_mol": -120}
{"reaction": "CNC(=O)c1cccc(C(C)(C)C)c1 + nitric acid, O[N+](=O)[O-] → CNC(=O)c1cc([N+](=O)[O-])cc(C(C)(C)C)c1 + water, O", "type": "nitration of the aromatic ring with nitric acid", "reaction_enthalpy_kj_per_mol": -130}
{"reaction": "CNC(=O)c1cccc(C(C)(C)C)c1 + chlorine, ClCl → CNC(=O)c1cccc(C(C)(C)C)c1Cl + hydrogen chloride, Cl", "type": "chlorination of the aromatic ring", "reaction_enthalpy_kj_per_mol": -92}
{"reaction": "CNC(=O)c1cccc(C(C)(C)C)c1 + nitric acid, O[N+](=O)[O-] → CNC(=O)c1ccc([N+](=O)[O-])c(C(C)(C)C)c1 + water, O", "type": "nitration of the aromatic ring with nitric acid", "reaction_enthalpy_kj_per_mol": -97}
{"reaction": "CNC(=O)c1cccc(C(C)(C)C)c1 + chlorine, ClCl → CNC(=O)c1ccc(Cl)c(C(C)(C)C)c1 + hydrogen chloride, Cl", "type": "chlorination of the aromatic ring", "reaction_enthalpy_kj_per_mol": -108}
{"reaction": "CNC(=O)c1cccc(C(C)(C)C)c1 + methane, C → CNC=O + Cc1cccc(C(C)(C)C)c1", "type": "exchange of groups with methane", "reaction_enthalpy_kj_per_mol": 37}
{"reaction": "CNC(=O)c1cccc(C(C)(C)C)c1 + chlorine, ClCl → CC(C)(C)c1cccc(C(=O)NCCl)c1 + hydrogen chloride, Cl", "type": "chlorination of a saturated carbon", "reaction_enthalpy_kj_per_mol": -124}
{"reaction": "CNC(=O)c1cccc(C(C)(C)C)c1 + water, O → CC(C)(C)c1cccc(C(=O)O)c1 + methylamine, CN", "type": "hydrolysis of the C(=O)-N bond", "reaction_enthalpy_kj_per_mol": 23}
{"reaction": "NC(=O)c1cccc(Cl)c1Cc1ccccc1 + water, O → ammonia, N + O=C(O)c1cccc(Cl)c1Cc1ccccc1", "type": "hydrolysis of the C(=O)-N bond", "reaction_enthalpy_kj_per_mol": 9}
{"reaction": "NC(=O)c1cccc(Cl)c1Cc1ccccc1 + methane, C → Cc1cccc(Cl)c1Cc1ccccc1 + formamide, NC=O", "type": "exchange of groups with methane", "reaction_enthalpy_kj_per_mol": 29}
{"reaction": "NC(=O)c1cccc(Cl)c1Cc1ccccc1 + nitric acid, O[N+](=O)[O-] → NC(=O)c1cc([N+](=O)[O-])cc(Cl)c1Cc1ccccc1 + water, O", "type": "nitration of the aromatic ring with nitric acid", "reaction_enthalpy_kj_per_mol": -121}
{"reaction": "NC(=O)c1cccc(Cl)c1Cc1ccccc1 + chlorine, ClCl → NC(=O)c1cccc(Cl)c1Cc1cccc(Cl)c1 + hydrogen chloride, Cl", "type": "chlorination of the aromatic ring", "reaction_enthalpy_kj_per_mol": -125}
{"reaction": "NC(=O)c1cccc(Cl)c1Cc1ccccc1 + chlorine, ClCl → NC(=O)c1cccc(Cl)c1C(Cl)c1ccccc1 + hydrogen chloride, Cl", "type": "chlorination of a saturated carbon", "reaction_enthalpy_kj_per_mol": -105}
{"reaction": "NC(=O)c1cccc(Cl)c1Cc1ccccc1 + methane, C → Cc1c(Cl)cccc1C(N)=O + toluene, Cc1ccccc1", "type": "exchange of groups with methane", "reaction_enthalpy_kj_per_mol": 16}
{"reaction": "NC(=O)c1cccc(Cl)c1Cc1ccccc1 + nitric acid, O[N+](=O)[O-] → NC(=O)c1cccc(Cl)c1Cc1ccc([N+](=O)[O-])cc1 + water, O", "type": "nitration of the aromatic ring with nitric acid", "reaction_enthalpy_kj_per_mol": -131}
{"reaction": "NC(=O)c1cccc(Cl)c1Cc1ccccc1 + chlorine, ClCl → NC(=O)c1cc(Cl)cc(Cl)c1Cc1ccccc1 + hydrogen chloride, Cl", "type": "chlorination of the aromatic ring", "reaction_enthalpy_kj_per_mol": -119}
{"reaction": "CSCC(CO)CO + chlorine, ClCl → CSCC(Cl)(CO)CO + hydrogen chloride, Cl", "type": "chlorination of a saturated carbon", "reaction_enthalpy_kj_per_mol": -138}
{"reaction": "CSCC(CO)CO + hydrogen peroxide, OO → CS(=O)CC(CO)CO + water, O", "type": "oxidation of the sulfur atom with hydrogen peroxide", "reaction_enthalpy_kj_per_mol": -233}
{"reaction": "CSCC(CO)CO + methane, C → ethanol, CCO + CSCCCO", "type": "exchange of groups with methane", "reaction_enthalpy_kj_per_mol": 16}
{"reaction": "CSCC(CO)CO → C=C(CO)CSC + water, O", "type": "loss of water", "reaction_enthalpy_kj_per_mol": 28}
{"reaction": "CSCC(CO)CO + methane, C → CCSC + OCCCO", "type": "exchange of groups with methane", "reaction_enthalpy_kj_per_mol": 16}
{"reaction": "CSCC(CO)CO + chlorine, ClCl → CSC(Cl)C(CO)CO + hydrogen chloride, Cl", "type": "chlorination of a saturated carbon", "reaction_enthalpy_kj_per_mol": -119}
{"reaction": "CSCC(CO)CO → CSCC(C=O)CO + hydrogen, [H][H]", "type": "loss of hydrogen from the alcohol", "reaction_enthalpy_kj_per_mol": 72}
{"reaction": "CP(C)N(N)c1cc(S(N)(=O)=O)c2ccccc2c1 + chlorine, ClCl → CP(CCl)N(N)c1cc(S(N)(=O)=O)c2ccccc2c1 + hydrogen chloride, Cl", "type": "chlorination of a saturated carbon", "reaction_enthalpy_kj_per_mol": -108}
{"reaction": "CP(C)N(N)c1cc(S(N)(=O)=O)c2ccccc2c1 + chlorine, ClCl → CP(C)N(N)c1cc2ccccc2c(S(N)(=O)=O)c1Cl + hydrogen chloride, Cl", "type": "chlorination of the aromatic ring", "reaction_enthalpy_kj_per_mol": -77}
{"reaction": "CP(C)N(N)c1cc(S(N)(=O)=O)c2ccccc2c1 + chlorine, ClCl → CP(C)N(N)c1cc(S(N)(=O)=O)c2ccc(Cl)cc2c1 + hydrogen chloride, Cl", "type": "chlorination of the aromatic ring", "reaction_enthalpy_kj_per_mol": -124}
{"reaction": "CP(C)N(N)c1cc(S(N)(=O)=O)c2ccccc2c1 + nitric acid, O[N+](=O)[O-] → CP(C)N(N)c1cc(S(N)(=O)=O)c2cccc([N+](=O)[O-])c2c1 + water, O", "type": "nitration of the aromatic ring with nitric acid", "reaction_enthalpy_kj_per_mol": -116}
{"reaction": "CP(C)N(N)c1cc(S(N)(=O)=O)c2ccccc2c1 + nitric acid, O[N+](=O)[O-] → CP(C)N(N)c1cc(S(N)(=O)=O)c2ccc([N+](=O)[O-])cc2c1 + water, O", "type": "nitration of the aromatic ring with nitric acid", "reaction_enthalpy_kj_per_mol": -126}
{"reaction": "Nc1ccc(S)o1 + nitric acid, O[N+](=O)[O-] → Nc1oc(S)cc1[N+](=O)[O-] + water, O", "type": "nitration of the aromatic ring with nitric acid", "reaction_enthalpy_kj_per_mol": -142}
{"reaction": "Nc1ccc(S)o1 + chlorine, ClCl → Nc1oc(S)cc1Cl + hydrogen chloride, Cl", "type": "chlorination of the aromatic ring", "reaction_enthalpy_kj_per_mol": -113}
{"reaction": "Nc1ccc(S)o1 + nitric acid, O[N+](=O)[O-] → Nc1cc([N+](=O)[O-])c(S)o1 + water, O", "type": "nitration of the aromatic ring with nitric acid", "reaction_enthalpy_kj_per_mol": -119}
{"reaction": "Nc1ccc(S)o1 + chlorine, ClCl → Nc1cc(Cl)c(S)o1 + hydrogen chloride, Cl", "type": "chlorination of the aromatic ring", "reaction_enthalpy_kj_per_mol": -112}
{"reaction": "C=Cc1csc(Cl)n1 + water, O → CC(O)c1csc(Cl)n1", "type": "addition of water to the C=C bond", "reaction_enthalpy_kj_per_mol": -39}
{"reaction": "C=Cc1csc(Cl)n1 + hydrogen bromide, Br → Clc1nc(CCBr)cs1", "type": "addition of hydrogen bromide to the C=C bond", "reaction_enthalpy_kj_per_mol": -63}
{"reaction": "C=Cc1csc(Cl)n1 + 1,3-butadiene, C=CC=C → Clc1nc(C2CC=CCC2)cs1", "type": "Diels-Alder reaction with 1,3-butadiene", "reaction_enthalpy_kj_per_mol": -158}
{"reaction": "C=Cc1csc(Cl)n1 + hydrogen chloride, Cl → ClCCc1csc(Cl)n1", "type": "addition of hydrogen chloride to the C=C bond", "reaction_enthalpy_kj_per_mol": -53}
{"reaction": "C=Cc1csc(Cl)n1 + hydrogen chloride, Cl → CC(Cl)c1csc(Cl)n1", "type": "addition of hydrogen chloride to the C=C bond", "reaction_enthalpy_kj_per_mol": -57}
{"reaction": "C=Cc1csc(Cl)n1 + methane, C → ethylene, C=C + Cc1csc(Cl)n1", "type": "exchange of groups with methane", "reaction_enthalpy_kj_per_mol": 29}
{"reaction": "C=Cc1csc(Cl)n1 + hydrogen bromide, Br → CC(Br)c1csc(Cl)n1", "type": "addition of hydrogen bromide to the C=C bond", "reaction_enthalpy_kj_per_mol": -63}
{"reaction": "C=Cc1csc(Cl)n1 + hydrogen, [H][H] → CCc1csc(Cl)n1", "type": "hydrogenation of the C=C bond", "reaction_enthalpy_kj_per_mol": -118}